**Calculated effects of one substituent (gas phase, 298.15 K, ±0.5 kcal/mol)**

**Bond dissociation enthalpy**

substituent: molecule | product | bond dissociation enthalpy (kcal/mol)
vinyl: C=CCNC(=O)NCC=O | C=CCNC(=O)[N]CC=O + [H] | 104.2
methoxycarbonyl: COC(=O)CNC(=O)NCC=O | COC(=O)CNC(=O)[N]CC=O + [H] | 104.3
ethynyl: C#CCNC(=O)NCC=O | C#CCNC(=O)[N]CC=O + [H] | 104.4
chloro: O=CCNC(=O)NCCl | O=CC[N]C(=O)NCCl + [H] | 105.9
acetamido: CC(=O)NCNC(=O)NCC=O | CC(=O)NCNC(=O)[N]CC=O + [H] | 106.0
hydroxymethyl: O=CCNC(=O)NCCO | O=CC[N]C(=O)NCCO + [H] | 106.0
nitro: O=CCNC(=O)NC[N+](=O)[O-] | O=CC[N]C(=O)NC[N+](=O)[O-] + [H] | 106.9
fluoro: O=CCNC(=O)NCF | O=CC[N]C(=O)NCF + [H] | 107.6

**Proton affinity**

substituent: molecule | product | proton affinity (kcal/mol)
fluoro: O=C(OCF)C(O)C(F)(F)F | OC(C(=[OH+])OCF)C(F)(F)F | 184.3
chloro: O=C(OCCl)C(O)C(F)(F)F | OC(C(=[OH+])OCCl)C(F)(F)F | 185.5
methylsulfonyl: CS(=O)(=O)COC(=O)C(O)C(F)(F)F | CS(=O)(=O)COC(=[OH+])C(O)C(F)(F)F | 187.8
mercapto: O=C(OCS)C(O)C(F)(F)F | OC(C(=[OH+])OCS)C(F)(F)F | 190.3
carboxy: O=C(O)COC(=O)C(O)C(F)(F)F | O=C(O)COC(=[OH+])C(O)C(F)(F)F | 190.4
ethyl: CCCOC(=O)C(O)C(F)(F)F | CCCOC(=[OH+])C(O)C(F)(F)F | 194.3
methoxy: COCOC(=O)C(O)C(F)(F)F | COCOC(=[OH+])C(O)C(F)(F)F | 194.5
cyclopropyl: O=C(OCC1CC1)C(O)C(F)(F)F | OC(C(=[OH+])OCC1CC1)C(F)(F)F | 195.4